# Reaction enthalpies from bond strengths (computed, gas phase, 298.15 K, bond dissociation enthalpies in kcal/mol, from a machine-learned potential, ±0.5 kcal/mol)

CCC=NCF + OO (hydrogen peroxide) -> O (water) + OCCC=NCF
Broken: H-C in CCC=NCF 102.5, O-O in OO (hydrogen peroxide) 50.1
Formed: H-O in O (water) 118.6, C-O in OCCC=NCF 97.3
ΔH = 152.6 - 215.9 = -63.3 kcal/mol

CSc1csc(CO)n1 + S (hydrogen sulfide) -> OCS + CSc1cscn1
Broken: C-C in CSc1csc(CO)n1 100.4, S-H in S (hydrogen sulfide) 90.9
Formed: C-S in OCS 72.8, C-H in CSc1cscn1 111.3
ΔH = 191.3 - 184.1 = 7.2 kcal/mol